## Heats of reaction, calculated (gas phase, 298.15 K, ±0.8 kcal/mol)

reaction	ΔH (kcal/mol)	Gibbs energy of reaction (kcal/mol)	log10 K
NCC=CC=NC(F)(F)F + hydrogen bromide, Br = NCCC(Br)C=NC(F)(F)F	-13.6	-2.3	1.7
NCC=CC=NC(F)(F)F + 1,3-butadiene, C=CC=C = NCC1CC=CCC1C=NC(F)(F)F	-37.6	-22.2	16.3
NCC=CC=NC(F)(F)F + water, O = NCCC(O)C=NC(F)(F)F	-9.4	2.9	-2.1
NCC=CC=NC(F)(F)F + methane, C = C=CC=NC(F)(F)F + ethylamine, CCN	5.9	3.9	-2.9
NN=CC=Cc1ccc(C(F)(F)F)cc1 + hydrogen chloride, Cl = NN=CCC(Cl)c1ccc(C(F)(F)F)cc1	-6.7	4.3	-3.1
NN=CC=Cc1ccc(C(F)(F)F)cc1 + chlorine, ClCl = NN=CC=Cc1ccc(C(F)(F)F)c(Cl)c1 + hydrogen chloride, Cl	-26.2	-25.3	18.6
NN=CC=Cc1ccc(C(F)(F)F)cc1 + hydrogen, [H][H] = NNCC=Cc1ccc(C(F)(F)F)cc1	-10.5	-1.9	1.4
NN=CC=Cc1ccc(C(F)(F)F)cc1 + 1,3-butadiene, C=CC=C = NN=CC1CC=CCC1c1ccc(C(F)(F)F)cc1	-33.0	-17.9	13.1
Nc1ccc(C=CC=NC=O)cc1 + hydrogen bromide, Br = Nc1ccc(CC(Br)C=NC=O)cc1	-7.5	3.4	-2.5
Nc1ccc(C=CC=NC=O)cc1 + hydrogen bromide, Br = Nc1ccc(C(Br)CC=NC=O)cc1	-7.4	3.7	-2.7
Nc1ccc(C=CC=NC=O)cc1 + hydrogen, [H][H] = Nc1ccc(CCC=NC=O)cc1	-20.4	-11.2	8.2
Nc1ccc(C=CC=NC=O)cc1 + hydrogen, [H][H] = Nc1ccc(C=CCNC=O)cc1	-28.2	-19.7	14.4